# Geometry, calculated (gas phase, Å, at the energy minimum)

16
C6H5NO4
N 0.37 -0.68 -0.45
C 3.71 -0.19 -1.58
O -2.43 -0.85 1.87
H -2.11 -0.23 -0.52
C -1.54 0.09 1.51
C 2.68 -0.66 -1.17
C -0.67 1.38 -0.45
O 0.47 0.68 -0.74
H -2.20 -1.11 2.78
C 1.49 -1.27 -0.69
H 1.48 -2.33 -0.49
O -0.65 0.48 2.22
H -2.67 1.30 0.19
H 4.61 0.25 -1.93
C -1.83 0.61 0.13
O -0.69 2.55 -0.68
SMILES: C#C/C=N\OC(=O)CC(=O)O

37
C16H18N2O
H -4.30 2.21 0.88
C 2.02 -1.08 0.42
C -0.44 0.68 0.30
C 0.57 -2.83 -0.41
H -1.37 2.96 1.34
H -3.86 2.06 -1.67
H 2.18 -0.07 0.75
O 0.51 1.32 0.71
H -3.72 3.62 1.76
H -2.55 0.52 -0.03
C 4.01 -4.21 -0.01
C -3.06 2.80 -1.53
C -3.43 3.72 -0.38
H 1.42 -4.75 -0.76
C -3.49 2.95 0.94
H -4.38 4.21 -0.57
C -1.75 2.08 -1.26
H -0.93 2.81 -1.20
H -2.23 1.66 2.14
H -1.21 -1.08 -0.34
C 3.09 -2.01 0.41
H -2.99 3.36 -2.46
C 4.39 -1.64 0.82
C 2.89 -3.34 -0.02
C -1.80 1.30 0.06
H 3.90 -5.23 -0.33
C 1.59 -3.73 -0.43
C 0.77 -1.49 0.01
N -0.36 -0.66 -0.01
H -0.42 -3.13 -0.73
H -1.50 1.40 -2.09
C -2.17 2.23 1.21
H -2.68 4.51 -0.29
H 4.57 -0.62 1.15
H 6.09 -4.37 0.42
N 5.43 -2.45 0.82
C 5.22 -3.73 0.40
SMILES: O=C(Nc1ccc2ccncc2c1)C1CCCCC1

28
C9H13F3O3
H -1.60 1.62 1.16
H 0.73 1.46 -1.77
H 2.19 1.68 -0.80
O 0.98 -3.01 0.07
C -1.11 -4.47 -0.53
H -0.45 -0.56 1.48
C 0.36 1.81 0.30
F -0.36 3.78 2.10
C 1.31 -0.30 -0.64
H -1.91 -0.77 0.52
H -0.58 -0.78 -1.55
O -1.10 -3.05 -0.76
C -0.92 -0.33 0.52
C -0.07 -0.94 -0.60
C -1.02 1.18 0.35
H 1.84 -0.54 0.28
C 0.03 -2.43 -0.39
H 1.90 -0.72 -1.45
O 0.23 3.23 0.03
C 1.20 1.21 -0.81
H -0.33 -4.94 -1.12
H -2.09 -4.81 -0.85
H 0.86 1.68 1.26
H -1.54 1.42 -0.59
F 1.70 3.94 1.54
C 0.45 4.04 1.06
H -0.95 -4.68 0.52
F 0.25 5.28 0.68
SMILES: COC(=O)[C@H]1CC[C@H](OC(F)(F)F)CC1

17
C5H11P
H 2.33 0.65 -2.12
H 1.06 -0.62 0.36
H -2.13 -1.19 0.37
C 2.15 -0.19 -1.44
C 1.21 0.23 -0.31
H 3.11 -0.52 -1.05
H 0.01 1.61 -1.45
H -1.33 -0.15 3.14
C -1.68 -0.84 2.39
H -2.40 1.45 -0.25
H -0.60 -0.05 -1.46
P -1.27 1.19 0.56
C -1.77 -0.47 1.10
H -1.97 -1.83 2.71
H 1.68 1.02 0.29
C -0.13 0.72 -0.83
H 1.72 -1.00 -2.02
SMILES: C=C[P@@H]CCC

25
C9H14O2
C -2.07 1.66 0.67
H 0.50 1.07 -1.00
C -1.88 0.48 0.08
H 1.09 2.50 0.83
C -1.84 -1.86 0.92
H -0.36 -1.27 -1.33
H -1.21 -2.66 1.30
H -0.54 -0.26 1.54
O 3.06 -0.76 -1.64
H 2.34 1.96 2.07
C 0.10 -0.96 -0.38
C 1.07 0.20 -0.65
H -2.33 -2.22 0.01
H -2.72 2.41 0.25
H 0.67 -1.81 -0.01
H 2.08 -0.32 -3.63
H -1.57 1.91 1.60
C 1.86 0.57 0.57
C -1.01 -0.61 0.61
H -2.39 0.27 -0.85
C 1.76 1.74 1.19
O 1.45 0.02 -2.98
H 2.55 -0.19 0.93
C 1.99 -0.23 -1.77
H -2.61 -1.64 1.66
SMILES: C=C[C@@H](C)C[C@@H](C=C)C(=O)O

22
C7H11NO3
H -0.40 -3.09 -2.09
C 2.10 -1.19 0.85
H -1.63 -1.81 -2.15
C -1.08 -2.49 -1.50
H -0.78 2.88 1.99
H 2.20 0.52 -1.47
H 0.08 2.22 -0.28
H -2.05 3.00 0.77
C 0.55 -0.92 -1.01
H 1.02 1.09 1.75
H -1.77 -3.12 -0.94
C -1.40 2.31 1.29
H -2.02 1.63 1.88
N 2.69 -1.98 1.46
C 1.34 -0.18 0.09
H -0.19 -0.18 1.59
O 2.21 0.72 -0.52
C -0.53 1.53 0.31
O -0.35 -1.75 -0.51
O 0.77 -0.73 -2.18
C 0.39 0.56 1.04
H -1.16 0.99 -0.39
SMILES: CCC[C@@](O)(C#N)C(=O)OC